Conformers, computed (isolated molecules, atoms numbered as in the SMILES, hydrogens last, machine-learned potential, ±0.4 kJ/mol)

CC(C)(C)CN(C=O)C[N+](=O)[O-]:

conformer,shape,relative energy (kJ/mol)
1,C1-C2-C5-N6 60°; C2-C5-N6-C7 101°; C5-N6-C7-O8 -9°; C5-N6-C9-N10 -74°; N6-C9-N10-O11 163°,0.0
2,C1-C2-C5-N6 -55°; C2-C5-N6-C7 102°; C5-N6-C7-O8 175°; C5-N6-C9-N10 108°; N6-C9-N10-O11 -176°,3.4

C[S@](=O)N(C(=O)O)[Si](C)(C)C:

conformer,shape,relative energy (kJ/mol)
1,C1-S2-N4-C5 65°; S2-N4-C5-O6 -164°; N4-C5-O7-H15 11°; S2-N4-Si8-C9 107°; hydrogen bond O7-H···O3 1.71 Å,0.0
2,C1-S2-N4-C5 -85°; S2-N4-C5-O6 15°; N4-C5-O7-H15 -179°; S2-N4-Si8-C9 69°,11.6
3,C1-S2-N4-C5 -110°; S2-N4-C5-O6 -157°; N4-C5-O7-H15 -177°; S2-N4-Si8-C9 -155°,13.4
4,C1-S2-N4-C5 55°; S2-N4-C5-O6 -9°; N4-C5-O7-H15 -180°; S2-N4-Si8-C9 -108°,19.2

CCSc1ccnc(C(=O)N[C@H](Oc2cccnc2)C(F)(F)F)c1:

conformer,shape,relative energy (kJ/mol)
1,C1-C2-S3-C4 74°; C2-S3-C4-C5 -173°; N7-C8-C9-O10 180°; C8-C9-N11-C12 -180°; C9-N11-C12-O13 -123°,0.0
2,C1-C2-S3-C4 -75°; C2-S3-C4-C5 174°; N7-C8-C9-O10 -179°; C8-C9-N11-C12 179°; C9-N11-C12-O13 -126°,2.5
3,C1-C2-S3-C4 -180°; C2-S3-C4-C5 1°; N7-C8-C9-O10 180°; C8-C9-N11-C12 -178°; C9-N11-C12-O13 -124°,2.7
4,C1-C2-S3-C4 -74°; C2-S3-C4-C5 -9°; N7-C8-C9-O10 179°; C8-C9-N11-C12 180°; C9-N11-C12-O13 -123°,2.9
5,C1-C2-S3-C4 74°; C2-S3-C4-C5 9°; N7-C8-C9-O10 -179°; C8-C9-N11-C12 -177°; C9-N11-C12-O13 -124°,3.0